**Enthalpies of isomers of C12H16N4O5S (calculated, isolated molecules, 298.15 K, ±0.3 kcal/mol)**

isomer,ΔH relative to the lowest isomer listed (kcal/mol)
C#Cn1ccc(/C(O)=N/O)c1NS(=O)(=O)[C@@H]1CC[C@@H](OC)N1,0.0
C#Cn1ccc(/C(O)=N/O)c1NS(=O)(=O)[C@@H]1CC[C@H](OC)N1,1.4
C#Cn1ccc(/C(O)=N\O)c1NS(=O)(=O)[C@@H]1CC[C@H](OC)N1,2.8
C#Cn1ccc(/C(O)=N\O)c1NS(=O)(=O)[C@@H]1CC[C@@H](OC)N1,5.3